## Isomers, computed (isolated molecules, 298.15 K, machine-learned potential, ±0.8 kJ/mol)

### C4H8O2Si

{"isomer": "O=C([SiH3])/C=C\\CO", "enthalpy_above_the_lowest_of_these_kj_per_mol": 7}
{"isomer": "O=C([SiH3])/C=C/CO", "enthalpy_above_the_lowest_of_these_kj_per_mol": 0}

### C13H13NO

{"isomer": "C#CC/C=C/O[C@@H](C=C)c1ccncc1", "enthalpy_above_the_lowest_of_these_kj_per_mol": 0}
{"isomer": "C#CC/C=C\\O[C@@H](C=C)c1ccncc1", "enthalpy_above_the_lowest_of_these_kj_per_mol": 1}

### C6H8F3N

{"isomer": "C=C(/C=C\\CN)C(F)(F)F", "enthalpy_above_the_lowest_of_these_kj_per_mol": 11}
{"isomer": "C=C(/C=C/CN)C(F)(F)F", "enthalpy_above_the_lowest_of_these_kj_per_mol": 0}